# Bond strengths (calculated, gas phase, 298.15 K, machine-learned potential, ±2 kJ/mol)

## O=C(C=CCC(F)(F)F)CF

bond,radicals formed,bond dissociation enthalpy (kJ/mol)
C-C,[CH2]C=CC(=O)CF + F[C](F)F,340
C-C,O=[C]C=CCC(F)(F)F + [CH2]F,346
C-H,O=C(C=C[CH]C(F)(F)F)CF + [H],360
C-H,O=C([CH]F)C=CCC(F)(F)F + [H],378
C-C,O=[C]CF + [CH]=CCC(F)(F)F,406
C-F,[CH2]C(=O)C=CCC(F)(F)F + [F],433
C-C,[CH]=CC(=O)CF + [CH2]C(F)(F)F,436
C-H,O=C(C=[C]CC(F)(F)F)CF + [H],457
C-H,O=C([C]=CCC(F)(F)F)CF + [H],466
C-F,O=C(C=CC[C](F)F)CF + [F],534

## O=C(C=CCC(F)(F)F)CO

bond,radicals formed,bond dissociation enthalpy (kJ/mol)
C-H,O=C([CH]O)C=CCC(F)(F)F + [H],334
C-C,[CH2]C=CC(=O)CO + F[C](F)F,343
C-C,O=[C]C=CCC(F)(F)F + [CH2]O,345
C-H,O=C(C=C[CH]C(F)(F)F)CO + [H],362
C-O,[CH2]C(=O)C=CCC(F)(F)F + [OH],375
C-C,O=[C]CO + [CH]=CCC(F)(F)F,413
C-C,[CH]=CC(=O)CO + [CH2]C(F)(F)F,431
O-H,[O]CC(=O)C=CCC(F)(F)F + [H],453
C-H,O=C(C=[C]CC(F)(F)F)CO + [H],457
C-H,O=C([C]=CCC(F)(F)F)CO + [H],460
C-F,O=C(C=CC[C](F)F)CO + [F],534

## O=C(C=CCC(F)(F)F)CS

bond,radicals formed,bond dissociation enthalpy (kJ/mol)
C-S,[CH2]C(=O)C=CCC(F)(F)F + [SH],284
C-C,O=[C]C=CCC(F)(F)F + [CH2]S,322
C-H,O=C([CH]S)C=CCC(F)(F)F + [H],342
C-C,[CH2]C=CC(=O)CS + F[C](F)F,345
C-H,O=C(C=C[CH]C(F)(F)F)CS + [H],362
S-H,O=C(C=CCC(F)(F)F)C[S] + [H],367
C-C,O=[C]CS + [CH]=CCC(F)(F)F,403
C-C,[CH]=CC(=O)CS + [CH2]C(F)(F)F,432
C-H,O=C(C=[C]CC(F)(F)F)CS + [H],457
C-H,O=C([C]=CCC(F)(F)F)CS + [H],460
C-F,O=C(C=CC[C](F)F)CS + [F],534

## O=C(C=CCC(F)(F)F)C[N+](=O)[O-]

bond,radicals formed,bond dissociation enthalpy (kJ/mol)
C-N,[CH2]C(=O)C=CCC(F)(F)F + O=[N+][O-],210
C-C,O=[C]C=CCC(F)(F)F + [CH2][N+](=O)[O-],332
C-C,[CH2]C=CC(=O)C[N+](=O)[O-] + F[C](F)F,339
C-H,O=C(C=C[CH]C(F)(F)F)C[N+](=O)[O-] + [H],362
C-H,O=C([CH][N+](=O)[O-])C=CCC(F)(F)F + [H],404
C-C,O=[C]C[N+](=O)[O-] + [CH]=CCC(F)(F)F,406
C-C,[CH]=CC(=O)C[N+](=O)[O-] + [CH2]C(F)(F)F,430
C-H,O=C([C]=CCC(F)(F)F)C[N+](=O)[O-] + [H],454
C-H,O=C(C=[C]CC(F)(F)F)C[N+](=O)[O-] + [H],458
C-F,O=C(C=CC[C](F)F)C[N+](=O)[O-] + [F],533

## O=C(C=CCC(F)(F)F)Cc1ccccc1

bond,radicals formed,bond dissociation enthalpy (kJ/mol)
C-C,O=[C]C=CCC(F)(F)F + [CH2]c1ccccc1,301
C-C,[CH2]C=CC(=O)Cc1ccccc1 + F[C](F)F,345
C-H,O=C([CH]c1ccccc1)C=CCC(F)(F)F + [H],348
C-H,O=C(C=C[CH]C(F)(F)F)Cc1ccccc1 + [H],362
C-C,[CH2]C(=O)C=CCC(F)(F)F + [c]1ccccc1,405
C-C,O=[C]Cc1ccccc1 + [CH]=CCC(F)(F)F,405
C-C,[CH]=CC(=O)Cc1ccccc1 + [CH2]C(F)(F)F,434
C-H,O=C([C]=CCC(F)(F)F)Cc1ccccc1 + [H],454
C-H,O=C(C=[C]CC(F)(F)F)Cc1ccccc1 + [H],457
C-H,O=C(C=CCC(F)(F)F)Cc1[c]cccc1 + [H],471
C-H,O=C(C=CCC(F)(F)F)Cc1c[c]ccc1 + [H],472
C-H,O=C(C=CCC(F)(F)F)Cc1cc[c]cc1 + [H],473
C-F,O=C(C=CC[C](F)F)Cc1ccccc1 + [F],534

## O=C(C=CCC1CC1)CC(F)(F)F

bond,radicals formed,bond dissociation enthalpy (kJ/mol)
C-H,O=C(C=C[CH]C1CC1)CC(F)(F)F + [H],333
C-C,[CH2]C=CC(=O)CC(F)(F)F + [CH]1CC1,340
C-C,O=[C]C=CCC1CC1 + [CH2]C(F)(F)F,346
C-C,[CH2]C(=O)C=CCC1CC1 + F[C](F)F,384
C-C,O=[C]CC(F)(F)F + [CH]=CCC1CC1,410
C-H,O=C([CH]C(F)(F)F)C=CCC1CC1 + [H],413
C-C,[CH]=CC(=O)CC(F)(F)F + [CH2]C1CC1,416
C-H,O=C(C=CC[C]1CC1)CC(F)(F)F + [H],446
C-H,O=C(C=[C]CC1CC1)CC(F)(F)F + [H],449
C-H,O=C(C=CCC1[CH]C1)CC(F)(F)F + [H],456
C-H,O=C([C]=CCC1CC1)CC(F)(F)F + [H],457
C-F,O=C(C=CCC1CC1)C[C](F)F + [F],529

## O=C(C=CCC1CC1)CCc1ccccc1

bond,radicals formed,bond dissociation enthalpy (kJ/mol)
C-C,[CH2]C(=O)C=CCC1CC1 + [CH2]c1ccccc1,301
C-H,O=C(C=C[CH]C1CC1)CCc1ccccc1 + [H],336
C-C,[CH2]C=CC(=O)CCc1ccccc1 + [CH]1CC1,342
C-C,O=[C]C=CCC1CC1 + [CH2]Cc1ccccc1,351
C-H,O=C(C=CCC1CC1)C[CH]c1ccccc1 + [H],370
C-H,O=C([CH]Cc1ccccc1)C=CCC1CC1 + [H],386
C-C,O=[C]CCc1ccccc1 + [CH]=CCC1CC1,406
C-C,[CH]=CC(=O)CCc1ccccc1 + [CH2]C1CC1,414
C-C,[CH2]CC(=O)C=CCC1CC1 + [c]1ccccc1,431
C-H,O=C(C=CC[C]1CC1)CCc1ccccc1 + [H],445
C-H,O=C([C]=CCC1CC1)CCc1ccccc1 + [H],446
C-H,O=C(C=[C]CC1CC1)CCc1ccccc1 + [H],448
C-H,O=C(C=CCC1[CH]C1)CCc1ccccc1 + [H],456
C-H,O=C(C=CCC1CC1)CCc1c[c]ccc1 + [H],471
C-H,O=C(C=CCC1CC1)CCc1[c]cccc1 + [H],471
C-H,O=C(C=CCC1CC1)CCc1cc[c]cc1 + [H],473

## O=C(C=CCC1CC1)C[N+](=O)[O-]

bond,radicals formed,bond dissociation enthalpy (kJ/mol)
C-N,[CH2]C(=O)C=CCC1CC1 + O=[N+][O-],216
C-H,O=C(C=C[CH]C1CC1)C[N+](=O)[O-] + [H],332
C-C,O=[C]C=CCC1CC1 + [CH2][N+](=O)[O-],334
C-C,[CH2]C=CC(=O)C[N+](=O)[O-] + [CH]1CC1,340
C-H,O=C([CH][N+](=O)[O-])C=CCC1CC1 + [H],402
C-C,O=[C]C[N+](=O)[O-] + [CH]=CCC1CC1,416
C-C,[CH]=CC(=O)C[N+](=O)[O-] + [CH2]C1CC1,418
C-H,O=C(C=CC[C]1CC1)C[N+](=O)[O-] + [H],446
C-H,O=C(C=[C]CC1CC1)C[N+](=O)[O-] + [H],451
C-H,O=C([C]=CCC1CC1)C[N+](=O)[O-] + [H],452
C-H,O=C(C=CCC1[CH]C1)C[N+](=O)[O-] + [H],457